Conformers (computed, gas phase, atoms numbered as in the SMILES, hydrogens last, machine-learned potential, ±0.004 eV):

**C1COC[C@@H]2OCCC[C@@H]2C1**

conformer	shape	ΔE (eV)
1	C4 on C5 equatorial; C11 on C10 axial	0.000
2	C4 on C5 equatorial; C11 on C10 axial	0.066
3	differs in other angles	0.140
4	C4 on C5 axial; C11 on C10 equatorial	0.175
5	C4 on C5 axial; C11 on C10 equatorial	0.225

**C1COC[C@@H]2OCCC[C@H]2C1**

conformer	shape	ΔE (eV)
1	C4 on C5 equatorial; C11 on C10 equatorial	0.000
2	C4 on C5 equatorial; C11 on C10 equatorial	0.129
3	differs in other angles	0.187
4	differs in other angles	0.246

**C=C(C)C[C@@H](N=O)c1cccs1**

conformer	shape	ΔE (eV)
1	C1-C2-C4-C5 114°; C2-C4-C5-N6 -179°; C4-C5-N6-O7 -110°; C4-C5-C8-C9 124°	0.000
2	C1-C2-C4-C5 -116°; C2-C4-C5-N6 63°; C4-C5-N6-O7 -120°; C4-C5-C8-C9 136°	0.007
3	C1-C2-C4-C5 -99°; C2-C4-C5-N6 173°; C4-C5-N6-O7 -116°; C4-C5-C8-C9 125°	0.019
4	C1-C2-C4-C5 -4°; C2-C4-C5-N6 173°; C4-C5-N6-O7 -127°; C4-C5-C8-C9 147°	0.026
5	C1-C2-C4-C5 117°; C2-C4-C5-N6 177°; C4-C5-N6-O7 7°; C4-C5-C8-C9 130°	0.033

**CS[C@@](O)(c1nnon1)c1nc(C)c(/C=N\O)s1**

conformer	shape	ΔE (eV)
1	C1-S2-C3-O4 -54°; S2-C3-O4-H22 -103°; S2-C3-C5-N6 179°; S2-C3-C10-N11 112°; C12-C14-C15-N16 -180°; hydrogen bond O4-H···N11 2.01 Å	0.000
2	C1-S2-C3-O4 59°; S2-C3-O4-H22 -139°; S2-C3-C5-N6 56°; S2-C3-C10-N11 138°; C12-C14-C15-N16 -179°; hydrogen bond O4-H···N11 2.02 Å	0.009
3	C1-S2-C3-O4 67°; S2-C3-O4-H22 65°; S2-C3-C5-N6 81°; S2-C3-C10-N11 -38°; C12-C14-C15-N16 -180°	0.091

**COOC/C=C\CC(N)=O**

conformer	shape	ΔE (eV)
1	C1-O2-O3-C4 112°; O2-O3-C4-C5 179°; O3-C4-C5-C6 -75°; C5-C6-C7-C8 109°; C6-C7-C8-N9 -82°; hydrogen bond N9-H···O3 2.08 Å	0.000
2	C1-O2-O3-C4 108°; O2-O3-C4-C5 70°; O3-C4-C5-C6 -114°; C5-C6-C7-C8 115°; C6-C7-C8-N9 -58°; hydrogen bond N9-H···O2 2.09 Å	0.002
3	C1-O2-O3-C4 -125°; O2-O3-C4-C5 69°; O3-C4-C5-C6 -120°; C5-C6-C7-C8 111°; C6-C7-C8-N9 -71°; hydrogen bond N9-H···O2 2.09 Å	0.002
4	C1-O2-O3-C4 -104°; O2-O3-C4-C5 -178°; O3-C4-C5-C6 -72°; C5-C6-C7-C8 111°; C6-C7-C8-N9 -75°; hydrogen bond N9-H···O3 2.09 Å	0.019

**c1cnnc(S[C@@H]2CC[C@@H]3CCCC[C@@H]3S2)c1**

conformer	shape	ΔE (eV)
1	N4-C5-S6-C7 2°; C5-S6-C7-C8 -81°	0.000
2	N4-C5-S6-C7 13°; C5-S6-C7-C8 -155°	0.045
3	N4-C5-S6-C7 3°; C5-S6-C7-C8 -81°	0.097
4	N4-C5-S6-C7 -31°; C5-S6-C7-C8 73°	0.106